**Enthalpies of isomers of C5H5NO2S, calculated (gas phase, 298.15 K, ±0.008 eV)**

isomer: relative enthalpy (eV)
N#C[C@H]1C[C@H](S)OC1=O: 0.000
N#C[C@H]1C[C@@H](S)OC1=O: 0.041